Reaction enthalpies from bond strengths, calculated (isolated molecules, 298.15 K, bond dissociation enthalpies in kcal/mol, ±0.6 kcal/mol):

NCCC(N)CC(F)(F)F + ammonia, N -> hydrazine, NN + CCC(N)CC(F)(F)F; broken N-C in NCCC(N)CC(F)(F)F 85.0, N-H in ammonia, N 107.2; formed N-N in hydrazine, NN 65.4, C-H in CCC(N)CC(F)(F)F 100.9; ΔH 192.2 - 166.3 = 25.9 kcal/mol

Clc1cnc(-c2ccccc2)cn1 + hydrogen sulfide, S -> thiophenol, Sc1ccccc1 + Clc1cnccn1; broken C-C in Clc1cnc(-c2ccccc2)cn1 115.8, S-H in hydrogen sulfide, S 90.9; formed C-S in thiophenol, Sc1ccccc1 87.6, C-H in Clc1cnccn1 109.0; ΔH 206.7 - 196.6 = 10.1 kcal/mol

CC(C)c1nnn[nH]1 + chloromethane, CCl -> CC(C)c1nnnn1C + hydrogen chloride, Cl; broken N-H in CC(C)c1nnn[nH]1 107.8, C-Cl in chloromethane, CCl 83.6; formed N-C in CC(C)c1nnnn1C 94.7, H-Cl in hydrogen chloride, Cl 103.0; ΔH 191.4 - 197.7 = -6.3 kcal/mol

CC(=O)N1CCC(S(C)(=O)=O)C1 + methane, C -> CN1CCC(S(C)(=O)=O)C1 + acetaldehyde, CC=O; broken N-C in CC(=O)N1CCC(S(C)(=O)=O)C1 90.4, C-H in methane, C 104.7; formed N-C in CN1CCC(S(C)(=O)=O)C1 79.2, C-H in acetaldehyde, CC=O 89.1; ΔH 195.1 - 168.3 = 26.8 kcal/mol

Nc1cccc(C(=O)OCBr)c1 + hydrogen chloride, Cl -> Nc1cccc(C(=O)OCBr)c1Cl + hydrogen, [H][H]; broken C-H in Nc1cccc(C(=O)OCBr)c1 112.8, Cl-H in hydrogen chloride, Cl 103.0; formed C-Cl in Nc1cccc(C(=O)OCBr)c1Cl 94.0, H-H in hydrogen, [H][H] 104.1; ΔH 215.8 - 198.1 = 17.7 kcal/mol

OCCCO + chloromethane, CCl -> COCCCO + hydrogen chloride, Cl; broken O-H in OCCCO 105.7, C-Cl in chloromethane, CCl 83.6; formed O-C in COCCCO 84.8, H-Cl in hydrogen chloride, Cl 103.0; ΔH 189.3 - 187.8 = 1.5 kcal/mol

CC(O)=CCc1ccccc1 + hydrogen peroxide, OO -> CC(O)=CO + benzyl alcohol, OCc1ccccc1; broken C-C in CC(O)=CCc1ccccc1 90.4, O-O in hydrogen peroxide, OO 50.1; formed C-O in CC(O)=CO 108.9, C-O in benzyl alcohol, OCc1ccccc1 81.3; ΔH 140.5 - 190.2 = -49.7 kcal/mol

CC#CCN(C=O)CCC(C)=O + hydrogen chloride, Cl -> acetyl chloride, CC(=O)Cl + CC#CCN(C=O)CC; broken C-C in CC#CCN(C=O)CCC(C)=O 85.8, Cl-H in hydrogen chloride, Cl 103.0; formed C-Cl in acetyl chloride, CC(=O)Cl 84.2, C-H in CC#CCN(C=O)CC 102.0; ΔH 188.8 - 186.2 = 2.6 kcal/mol